Computed reaction enthalpies from bond strengths (isolated molecules, 298.15 K, bond dissociation enthalpies in kcal/mol, from a machine-learned potential, ±0.6 kcal/mol)

Cc1cccc(C=CCC(N)=O)c1 + Cl -> Cc1cccc(C=CCCl)c1 + NC=O
Broken: C-C in Cc1cccc(C=CCC(N)=O)c1 68.6, Cl-H in Cl 103.0
Formed: C-Cl in Cc1cccc(C=CCCl)c1 65.2, C-H in NC=O 93.8
ΔH = 171.6 - 159.0 = 12.6 kcal/mol

CC(=O)Nc1cncc(S)c1 + [H][H] -> CC(N)=O + Sc1cccnc1
Broken: N-C in CC(=O)Nc1cncc(S)c1 110.1, H-H in [H][H] 104.1
Formed: N-H in CC(N)=O 111.6, C-H in Sc1cccnc1 113.1
ΔH = 214.2 - 224.7 = -10.5 kcal/mol